Geometry (computed, gas phase, Å, at the energy minimum)

50
C20H26BrClN2
H 3.141 -0.975 -1.184
H -0.479 -2.635 1.362
H 0.471 1.556 -1.000
N -1.524 1.409 5.012
C 0.192 0.938 -1.850
H 0.550 -3.187 -3.925
C 2.217 -2.599 1.298
H -1.540 -0.539 -0.273
H 3.243 -2.334 1.056
H -2.241 5.104 2.959
C 1.280 -2.374 0.115
H 0.442 4.266 1.754
H -1.755 1.840 -3.815
C -1.267 -0.574 -1.324
C -1.316 3.294 3.817
H 0.713 1.282 -2.744
H 0.364 -3.479 -2.207
C 2.583 -0.316 -0.520
C 1.166 -0.867 -0.265
H 2.535 0.674 -0.971
H 1.830 -1.459 -2.756
C -1.270 4.666 3.176
C -0.581 3.951 1.948
H -0.845 -0.313 4.183
H -1.150 3.975 1.021
C 0.145 -2.771 -3.003
H -2.964 0.631 -3.357
C 0.101 0.523 1.763
C -1.899 0.856 -3.371
H 1.900 -2.004 2.155
C -1.337 0.819 -1.969
C -0.090 -2.968 0.404
C 0.741 -1.385 -2.772
H 1.698 -2.880 -0.757
C 0.283 -0.590 -1.532
Cl -2.231 2.028 -0.978
H -0.814 -2.766 -0.375
H 2.205 -3.648 1.586
C 0.594 -0.123 0.865
H -1.850 -1.344 -1.827
Br -0.023 -4.915 0.498
H -0.937 -2.729 -3.120
H 0.514 -0.783 -3.653
H 3.134 -0.229 0.413
C -0.953 0.750 4.010
C -0.496 1.308 2.788
H -1.397 0.115 -3.993
H -0.646 5.394 3.689
C -0.710 2.663 2.732
N -1.727 2.746 4.935
SMILES: CC[C@]1([C@@](C)(C#Cc2cnnc3c2CC3)[C@@H](C)CBr)C[C@@](C)(Cl)C1

50
C14H28FN3O2S2
C 2.310 0.230 -0.482
H 3.344 0.455 -0.212
C 0.076 3.464 0.676
H 0.815 3.654 -2.011
S -1.952 -2.379 1.096
C -0.237 -1.966 1.390
O -2.035 -2.927 -0.223
H -0.809 3.335 -2.641
H 0.511 -3.731 0.413
C 1.751 -0.735 0.550
H 2.209 -2.487 2.610
C 0.115 1.333 -0.755
H 2.867 -4.681 0.307
H -0.462 0.790 1.262
H 3.493 -1.748 0.657
S 3.150 -4.341 1.571
N 1.577 1.479 -0.560
C -1.458 0.514 -2.719
H 0.069 2.833 1.566
H -2.022 1.426 -2.904
H 1.094 3.810 0.496
C 0.616 -3.236 1.381
H 0.498 -0.145 -2.259
O -2.773 -1.279 1.495
H -0.525 4.346 0.899
H 2.328 -0.275 -1.446
H -2.562 2.124 -1.076
C -0.054 0.793 -2.192
H -0.223 -1.494 2.375
H -0.546 4.675 -1.533
C 2.079 -2.886 1.597
C 0.265 -0.988 0.319
F 1.854 -0.065 1.810
H -2.267 2.241 0.654
C -2.034 2.686 -0.312
H 0.466 1.478 -2.861
H 1.735 1.963 0.313
H 0.294 -3.921 2.161
N -2.235 -3.586 2.179
H -2.434 3.701 -0.310
H -3.001 -3.335 2.788
C -0.246 3.652 -1.764
H -1.527 0.161 0.033
N 2.501 -1.937 0.579
H 0.186 -1.500 -0.643
H -2.037 -0.113 -2.042
C -0.519 2.757 -0.552
C -0.482 0.345 0.266
H -1.385 -0.018 -3.667
H -2.375 -4.475 1.721
SMILES: CC[C@@]1(C(C)(C)C)C[C@@H]2[C@@H](S(N)(=O)=O)C[C@@H](S)N[C@@]2(F)CN1

50
C14H28FN3O2S2
H -0.731 2.062 3.622
C 0.010 -1.724 1.482
H 0.950 -1.863 2.028
N -0.017 -3.148 -0.517
H -2.156 1.163 3.080
H 0.187 3.280 0.131
H 0.730 -2.405 -3.711
C -0.320 -0.762 -0.802
H 2.601 0.916 3.639
H 2.025 0.092 1.515
S -0.147 0.314 -3.353
C -2.193 1.815 0.524
H -1.288 -1.511 -2.579
H 0.209 -3.899 0.121
H 0.963 0.336 3.875
H -1.967 1.938 -0.534
F 1.763 -1.714 -0.101
C -0.960 1.951 1.430
O 1.204 0.777 -3.302
H -0.681 -2.513 1.782
N -0.647 -0.449 1.725
H 1.904 1.813 1.355
H -2.120 2.909 2.965
C -1.507 2.012 2.865
C -0.305 -1.120 -2.309
C 1.434 0.952 1.834
H 0.509 3.510 1.853
C 1.564 1.079 3.348
S 1.914 -4.564 -1.881
H -2.667 0.845 0.669
H 1.277 2.062 3.713
H -1.363 -0.770 -0.490
N -0.402 -0.316 -4.854
H 0.415 -0.204 -5.437
H -1.233 0.079 -5.271
C 0.031 0.754 1.208
H -2.916 2.586 0.793
H -0.141 1.384 -0.881
C 0.334 -1.881 -0.002
C 0.284 0.558 -0.324
H 1.352 0.561 -0.529
C -0.267 3.279 1.123
H 2.754 -3.699 -1.299
H -1.000 4.086 1.151
H -0.289 -4.024 -2.380
H 1.739 -1.774 -2.410
C 0.475 -3.444 -1.861
H -0.817 -0.347 2.715
C 0.753 -2.163 -2.650
O -1.247 1.184 -3.068
SMILES: CC[C@@]1(C(C)(C)C)C[C@H]2[C@@H](S(N)(=O)=O)C[C@@H](S)N[C@]2(F)CN1